Geometry and vibrations of COC(=O)[C@H]1CO[C@@H](C=O)C1, C7H10O4, calculated (isolated molecules, Å, at the energy minimum)

Frequencies (harmonic, cm-1): 37, 53, 101, 120, 151, 165, 203, 262, 318, 340, 387, 424, 508, 618, 673, 748, 831, 841, 894, 895, 956, 975, 1005, 1030, 1063, 1106, 1117, 1142, 1186, 1203, 1214, 1226, 1240, 1260, 1298, 1326, 1346, 1378, 1401, 1409, 1481, 1494, 1497, 1508, 1530, 1785, 1791, 2975, 3020, 3045, 3068, 3086, 3113, 3126, 3148, 3152, 3184
Zero-point energy: 445 kJ/mol
Entropy at 298.15 K (vibrations below 60 cm^-1 counted as 60): 432.4 J/(mol K)
Rotational constants (GHz): 1.896, 0.814, 0.672

21
COC(=O)[C@H]1CO[C@@H](C=O)C1 C7H10O4
C -1.250 1.288 -1.890
O 1.880 -0.506 1.136
H -2.933 0.440 -0.927
H 3.092 1.111 0.660
C 3.176 0.050 0.877
O 1.271 0.173 -0.916
C -1.852 0.462 -0.770
O -1.553 1.087 0.476
H 3.637 -0.451 0.030
C -1.277 -0.966 -0.709
C -1.084 0.103 1.382
H -0.448 0.590 2.116
C -0.350 -0.910 0.501
O -1.443 1.027 -3.050
H -0.764 -1.227 -1.631
C 1.005 -0.362 0.131
H -0.228 -1.866 1.005
H 3.749 -0.115 1.781
H -1.918 -0.386 1.893
H -2.071 -1.687 -0.529
H -0.639 2.146 -1.566